Calculated forces (±0.009 eV/Å), one bond to hydrogen stretched or pressed. Atoms in the order of the SMILES, hydrogens last

molecule	bond	relaxed length (Å)	length (Å)	force on H, away from its neighbour (eV/Å)	energy above the relaxed shape (eV)
C[Si](C)(C)[C@H]1C[C@@H]1CF	C7–H22	1.083	0.953	6.545	0.372
C=CC[C@@H]1CC[C@@H]([N+](=O)[O-])CC1	C6–H21	1.091	1.004	3.646	0.145